Calculated bonds broken and formed (isolated molecules, 298.15 K, bond dissociation enthalpies in kJ/mol, from a machine-learned potential, ±2 kJ/mol):

CCC(=O)CF + Cl → O=C(CF)CCl + C; broken C-C in CCC(=O)CF 351, Cl-H in Cl 431; formed C-Cl in O=C(CF)CCl 308, C-H in C 438; ΔH 782 - 746 = 36 kJ/mol

CC(C)Cc1cccs1 + ClCl → CC(CCl)Cc1cccs1 + Cl; broken C-H in CC(C)Cc1cccs1 426, Cl-Cl in ClCl 242; formed C-Cl in CC(CCl)Cc1cccs1 361, H-Cl in Cl 431; ΔH 668 - 792 = -124 kJ/mol